## Calculated conformers (isolated molecules, atoms numbered as in the SMILES, hydrogens last, ±0.1 kcal/mol)

### CN(C)[C@]1(P(C)C)[C@H](C(=O)O)CC[C@H]1/C(C#N)=N/c1nnns1

conformer: shape, ΔE (kcal/mol)
- 1: C1-N2-C4-P5 -164°; N2-C4-P5-C6 23°; C4-C8-C9-O10 -73°; C8-C9-O11-H37 179°; C13-C14-C15-C16 -170°, 0.00
- 2: C1-N2-C4-P5 -42°; N2-C4-P5-C6 -51°; C4-C8-C9-O10 42°; C8-C9-O11-H37 -175°; C13-C14-C15-C16 -144°, 2.04
- 3: C1-N2-C4-P5 98°; N2-C4-P5-C6 -54°; C4-C8-C9-O10 -37°; C8-C9-O11-H37 176°; C13-C14-C15-C16 42°, 2.07
- 4: C1-N2-C4-P5 -159°; N2-C4-P5-C6 21°; C4-C8-C9-O10 104°; C8-C9-O11-H37 -179°; C13-C14-C15-C16 27°, 2.12
- 5: C1-N2-C4-P5 -83°; N2-C4-P5-C6 -172°; C4-C8-C9-O10 -48°; C8-C9-O11-H37 175°; C13-C14-C15-C16 -121°, 3.66

### CP(C)c1c(C[Si](C)(C)C[Si](C)(C)C)ncn1C(N)=O

- 1: C1-P2-C4-C5 -53°; C4-C5-C6-Si7 126°; C5-C6-Si7-C8 -169°; C6-Si7-C10-Si11 76°; Si7-C10-Si11-C12 -91°, 0.00
- 2: C1-P2-C4-C5 -52°; C4-C5-C6-Si7 -117°; C5-C6-Si7-C8 41°; C6-Si7-C10-Si11 46°; Si7-C10-Si11-C12 46°, 0.13
- 3: C1-P2-C4-C5 -52°; C4-C5-C6-Si7 -117°; C5-C6-Si7-C8 160°; C6-Si7-C10-Si11 -168°; Si7-C10-Si11-C12 -45°, 0.56
- 4: C1-P2-C4-C5 -52°; C4-C5-C6-Si7 -111°; C5-C6-Si7-C8 -165°; C6-Si7-C10-Si11 88°; Si7-C10-Si11-C12 -140°, 0.90
- 5: C1-P2-C4-C5 -3°; C4-C5-C6-Si7 -104°; C5-C6-Si7-C8 55°; C6-Si7-C10-Si11 -164°; Si7-C10-Si11-C12 76°, 2.60

### C#CC/C=N\CC(C)C

- 1: C2-C3-C4-N5 178°; C4-N5-C6-C7 -118°; N5-C6-C7-C8 -171°, 0.00
- 2: C2-C3-C4-N5 -95°; C4-N5-C6-C7 -113°; N5-C6-C7-C8 -169°, 0.72
- 3: C2-C3-C4-N5 -108°; C4-N5-C6-C7 177°; N5-C6-C7-C8 -173°, 0.76
- 4: C2-C3-C4-N5 -131°; C4-N5-C6-C7 89°; N5-C6-C7-C8 -177°, 0.90
- 5: C2-C3-C4-N5 127°; C4-N5-C6-C7 -107°; N5-C6-C7-C8 66°, 0.96